Electron affinities of radicals, calculated (gas phase, 298.15 K, machine-learned potential, ±0.4 kcal/mol)

{"radical": "CC[N]C(=O)CCl", "anion": "CC[N-]C(=O)CCl", "electron_affinity_kcal_per_mol": 68.5}
{"radical": "CCNC(=O)[CH]Cl", "anion": "CCNC(=O)[CH-]Cl", "electron_affinity_kcal_per_mol": 39.1}